Isomers of C10H19NO2 (calculated, gas phase, 298.15 K, ±0.01 eV):

isomer	enthalpy above the lowest of these (eV)
CC(=O)N[C@@H]1CC[C@@H](CCO)CC1	0.000
CC(=O)N[C@@H]1CC[C@H](CCO)CC1	0.052